Acidities, computed (isolated molecules, 298.15 K, ±3 kJ/mol)

**CC(=O)NC(C#N)NC(=O)c1ccccc1**

ion formed: atom | deprotonation enthalpy (kJ/mol)
- CC(=O)NC(C#N)[N-]C(=O)c1ccccc1: N | 1384.7
- CC(=O)[N-]C(C#N)NC(=O)c1ccccc1: N | 1397.5
- CC(=O)N[C-](C#N)NC(=O)c1ccccc1: C | 1476.1
- [CH2-]C(=O)NC(C#N)NC(=O)c1ccccc1: C | 1480.0

**CC(=O)NC(C)NC(=O)c1ccccc1**

- CC(=O)NC(C)[N-]C(=O)c1ccccc1: N | 1439.5
- CC(=O)[N-]C(C)NC(=O)c1ccccc1: N | 1446.6
- [CH2-]C(=O)NC(C)NC(=O)c1ccccc1: C | 1518.7

**CC(=O)NC(CN)NC(=O)c1ccccc1**

- CC(=O)NC(CN)[N-]C(=O)c1ccccc1: N | 1421.1
- CC(=O)[N-]C(CN)NC(=O)c1ccccc1: N | 1433.8
- CC(=O)NC(C[NH-])NC(=O)c1ccccc1: N | 1540.6
- [CH2-]C(=O)NC(CN)NC(=O)c1ccccc1: C | 1542.1

**CC(=O)NC(CO)NC(=O)c1ccccc1**

- CC(=O)NC(CO)[N-]C(=O)c1ccccc1: N | 1422.9
- CC(=O)[N-]C(CO)NC(=O)c1ccccc1: N | 1439.5
- CC(=O)NC(C[O-])NC(=O)c1ccccc1: O | 1482.4
- [CH2-]C(=O)NC(CO)NC(=O)c1ccccc1: C | 1516.9

**CC(=O)NC(F)NC(=O)c1ccccc1**

- CC(=O)NC(F)[N-]C(=O)c1ccccc1: N | 1406.2
- CC(=O)[N-]C(F)NC(=O)c1ccccc1: N | 1418.4
- [CH2-]C(=O)NC(F)NC(=O)c1ccccc1: C | 1483.4

**CC(=O)NC(N)NC(=O)c1ccccc1**

- CC(=O)NC(N)[N-]C(=O)c1ccccc1: N | 1428.5
- CC(=O)[N-]C(N)NC(=O)c1ccccc1: N | 1442.9
- [CH2-]C(=O)NC(N)NC(=O)c1ccccc1: C | 1500.6
- CC(=O)NC([NH-])NC(=O)c1ccccc1: N | 1538.7

**CC(=O)NC(NC(=O)c1ccccc1)C(C)(C)C**

- CC(=O)NC([N-]C(=O)c1ccccc1)C(C)(C)C: N | 1421.4
- CC(=O)[N-]C(NC(=O)c1ccccc1)C(C)(C)C: N | 1457.6
- [CH2-]C(=O)NC(NC(=O)c1ccccc1)C(C)(C)C: C | 1506.7